A relaxed molecule, calculated positions (Å). Atoms in no particular order

H1: at (-3.986, 1.532, -0.106)
H2: at (3.859, -1.834, -2.614)
C3: at (-0.464, 3.092, 1.055)
H4: at (-2.256, -0.467, 1.446)
C5: at (1.919, -2.508, 0.834)
O6: at (2.130, -0.839, -0.899)
H7: at (0.536, 2.707, 1.257)
C8: at (-1.612, 0.363, 1.734)
H9: at (3.413, -3.485, -3.129)
H10: at (-1.535, 0.228, -1.540)
H11: at (-0.373, 3.896, 0.323)
H12: at (1.257, -3.366, 0.737)
C13: at (3.070, -2.580, -2.642)
H14: at (2.838, -2.812, 1.329)
O15: at (-0.555, -1.758, 0.454)
Si16: at (-1.570, 1.731, 0.421)
C17: at (-0.922, 1.057, -1.186)
H18: at (-3.389, 3.147, -0.479)
H19: at (-0.850, 3.523, 1.980)
H20: at (-1.961, 0.754, 2.691)
C21: at (-3.330, 2.331, 0.243)
O22: at (1.351, -1.498, 1.640)
O23: at (-0.280, -0.144, 2.016)
H24: at (-3.725, 2.700, 1.191)
H25: at (2.205, -2.169, -3.154)
O26: at (2.713, -2.973, -1.310)
C27: at (2.249, -1.980, -0.546)
H28: at (0.101, 0.692, -1.084)
H29: at (-0.926, 1.838, -1.950)
C30: at (0.095, -1.177, 1.284)

Bonds of each atom but hydrogen, with their lengths:
C3: H7 1.090, H11 1.091, Si16 1.865, H19 1.091
C5: H12 1.088, H14 1.087, O22 1.412, C27 1.514
O6: C27 1.200
C8: H4 1.089, Si16 1.897, H20 1.091, O23 1.453
C13: H2 1.086, H9 1.083, H25 1.086, O26 1.434
O15: C30 1.204
Si16: C3 1.865, C8 1.897, C17 1.859, C21 1.868
C17: H10 1.090, Si16 1.859, H28 1.091, H29 1.093
C21: H1 1.091, Si16 1.868, H18 1.091, H24 1.091
O22: C5 1.412, C30 1.344
O23: C8 1.453, C30 1.320
O26: C13 1.434, C27 1.336
C27: C5 1.514, O6 1.200, O26 1.336
C30: O15 1.204, O22 1.344, O23 1.320

Double bonds: O6=C27, O15=C30

SMILES: COC(=O)COC(=O)OC[Si](C)(C)C

Atoms in the order of the SMILES: C13, O26, C27, O6, C5, O22, C30, O15, O23, C8, Si16, C21, C17, C3